# Calculated enthalpies of isomers of C8H12FN3O3 (gas phase, 298.15 K, ±1 kJ/mol)

isomer: ΔH relative to the lowest isomer listed (kJ/mol)
NN[C@@H]1C[C@H](F)c2nc(CC(O)O)oc21: 0
NN[C@@H]1C[C@@H](F)c2nc(CC(O)O)oc21: 2